Geometry of C/N=C(\CS(C)(=O)=O)c1ccc(F)cc1, C10H12FNO2S, calculated (isolated molecules, Å, at the energy minimum):

Rotational constants (GHz): 0.985, 0.315, 0.269

27
C10H12FNO2S
C 0.6689 2.3174 -2.2927
N 0.1302 1.9438 -0.9947
C 0.4799 0.8500 -0.4412
C 1.4499 -0.1388 -1.0455
S 0.6737 -1.3913 -2.0635
C -0.3953 -2.2741 -0.9722
O 1.7184 -2.2788 -2.4801
O -0.1413 -0.7310 -3.0405
C -0.1333 0.5179 0.8743
C -1.3706 1.0841 1.2007
C -1.9825 0.8136 2.4140
C -1.3395 -0.0271 3.3079
F -1.9262 -0.2931 4.4833
C -0.1156 -0.6016 3.0271
C 0.4804 -0.3271 1.8001
H 0.3184 3.3155 -2.5357
H 0.3374 1.6248 -3.0654
H 1.7619 2.3344 -2.2879
H 2.1353 0.3409 -1.7432
H 2.0390 -0.6755 -0.3068
H 0.1893 -2.7143 -0.1694
H -0.8416 -3.0521 -1.5880
H -1.1591 -1.6053 -0.5867
H -1.8383 1.7421 0.4836
H -2.9406 1.2387 2.6731
H 0.3574 -1.2431 3.7553
H 1.4442 -0.7700 1.5942